Geometry, computed (isolated molecules, Å, at the energy minimum)

39
C14H20N2O3
N 0.3002 0.0425 0.9815
H 1.9691 0.3710 -2.4952
O -1.7029 -2.4263 -0.8477
H -1.7176 3.4809 0.5638
H 0.2535 1.6172 3.4035
C 1.9786 1.0893 -0.4642
C -0.4109 -0.4938 -0.1797
H -0.3771 0.1961 1.7228
H 0.4960 -2.0960 1.2403
C 1.2904 1.2908 3.3150
H -1.3777 -3.2527 -2.6468
N -1.1542 -0.5676 -3.0826
C -2.1920 -1.4855 1.2000
C -3.0204 -1.1445 2.0065
C 0.5630 -0.7594 -1.3180
H -1.4127 -0.9244 -3.9929
H 0.5149 1.2529 -2.0570
H 0.6566 3.3749 0.1185
C -1.1040 -1.7992 0.2502
C -0.7821 -2.7344 -1.8983
H 2.4686 2.0370 -0.6776
H -0.0075 -3.4054 -1.5230
C 1.2549 0.5418 -1.6872
C 1.8493 1.6639 1.9669
C -0.1728 -1.4572 -2.4619
C 0.1348 2.4961 0.4820
H -2.0034 -0.5616 -2.5298
O 2.8844 2.2789 1.8524
C 1.0262 1.2899 0.7179
H 2.7589 0.3912 -0.1534
H -1.1934 0.1840 -0.5380
H -1.7384 1.7173 1.0988
H 1.3202 -1.4583 -0.9464
C -1.1714 2.5645 0.7332
H 0.5603 -1.7270 -3.2259
H 1.8902 1.7602 4.0879
H -3.7715 -0.8865 2.7116
H 1.3105 0.2086 3.4367
O -0.1706 -2.6695 0.8363

Structure: C#C[C@@]1(O)OC[C@@H](N)[C@H]2CC[C@](C=C)(C(C)=O)N[C@@H]21

41
C17H17BrN2O4
H -3.6558 2.4156 2.0849
H 1.7321 2.0444 -0.3510
N 1.3049 -0.0244 -0.2577
Br -0.2156 1.0139 -2.7217
H 4.8725 -0.9194 -1.6439
H 2.0500 -4.8698 -0.7257
C 4.7547 -3.0651 -1.6836
C 2.6680 -4.0059 -0.9255
C 0.4525 1.5467 1.3892
H 4.3402 -5.1681 -1.6128
O -0.8120 -0.3228 3.7353
C 3.9591 -4.1743 -1.4253
H -1.3024 2.7772 1.2226
C -1.9541 1.2140 2.4277
C -3.4302 0.7562 -1.5583
C 0.9233 1.3586 -0.0766
H 1.1744 -2.5857 -0.2977
C -3.4122 1.3529 2.0034
H -1.7810 1.7801 3.3400
H -1.3549 -0.0017 -0.0021
H 5.7554 -3.1923 -2.0713
O -3.0285 2.8045 -0.4387
H -4.2711 -0.1989 -3.4317
C -0.3426 1.6621 -0.9036
H 3.1631 0.5604 -0.9479
C -2.9125 1.4039 -0.3467
C -1.4540 1.0835 -0.0456
H 0.7301 0.6614 1.9593
O -3.7123 0.8829 0.7025
C -1.0697 1.7118 1.2983
C 4.2587 -1.7883 -1.4427
C 2.1723 -2.7343 -0.6844
H -0.4744 2.7377 -1.0006
H 0.9221 2.4091 1.8586
H -4.0641 0.7900 2.6666
H -3.8816 2.9997 -0.8367
O -2.0621 -1.1073 2.1440
C 2.9688 -1.6152 -0.9432
N -1.5920 -0.1931 2.8005
C -3.8902 0.2554 -2.5510
C 2.4713 -0.2556 -0.7070

Structure: C#C[C@@]1(O)OC[C@@H]([N+](=O)[O-])[C@H]2C[C@@H](/N=C/c3ccccc3)[C@@H](Br)[C@@H]21

41
C17H17BrN2O4
N -4.0395 -1.6096 -0.4147
C -2.1119 -0.4948 -1.4364
C 3.6700 1.5081 3.5039
C 3.8483 2.8020 3.9932
H -1.0162 -1.1106 0.3513
H -2.6640 0.3988 -1.7338
H 2.5423 0.2534 2.1627
C 3.0454 3.8368 3.5303
Br 0.5351 1.8438 -2.9295
H -1.7889 -3.1825 -0.6352
H 3.1806 4.8402 3.9077
H 4.6118 2.9994 4.7323
H 1.4362 4.3797 2.2134
H 4.2956 0.7048 3.8667
H 0.2609 2.9266 0.7735
H 1.7657 -3.1994 0.3767
O 0.3962 -2.0852 -3.6550
O -4.8301 -0.6798 -0.4352
C 2.0648 3.5775 2.5786
C -0.8979 -0.6255 -2.3744
H -3.0048 -3.8356 -1.7392
C -1.4922 -0.2234 -0.0660
O -1.4358 -2.9740 -2.6750
H 0.8206 -2.9463 -3.7173
C 1.1542 -2.8818 -0.4322
C 0.4582 -2.5059 -1.3409
C 0.1401 0.3338 -1.7665
H -0.9169 1.7850 -0.5673
C 0.8441 2.0495 1.0773
H -2.2100 0.1605 0.6577
C 1.8840 2.2864 2.0849
C -0.4246 0.8162 -0.4148
C -3.0612 -1.6815 -1.5472
H -3.6646 -1.5836 -2.4476
N 0.6214 0.9008 0.5758
C -0.3630 -2.0637 -2.4923
O -3.9693 -2.4584 0.4614
C 2.6943 1.2489 2.5543
H -1.1541 -0.3540 -3.3965
C -2.3250 -3.0066 -1.5683
H 1.1003 -0.1501 -1.6162

Structure: C#C[C@@]1(O)OC[C@@H]([N+](=O)[O-])[C@H]2C[C@@H](/N=C/c3ccccc3)[C@H](Br)[C@H]21

35
C11H16N2O4S2
O -1.5060 3.1813 1.4443
S -0.1601 1.6614 -0.6638
C -2.4225 2.4882 0.7827
C 0.2087 -0.0243 0.0388
N -4.6464 0.2505 -0.2843
H -0.6349 2.9398 1.0748
C 2.5962 -0.2358 -0.4972
O -3.5318 -1.4824 -1.2220
C 3.2226 -0.4444 -1.8600
C -2.2555 0.0623 0.1021
C -1.9412 1.5332 -0.3109
H 3.4518 1.6087 -0.5627
S 3.4157 -1.2512 0.7924
H 3.2792 -3.1884 -0.6544
H -4.5935 1.1194 0.2287
C 2.8963 -2.9104 0.3243
C 0.4868 0.2267 2.6807
H 0.5712 0.3262 3.7351
H -2.3996 0.0408 1.1848
O -3.5966 2.5850 1.0487
H -2.4889 1.7956 -1.2154
H -1.0710 -1.7470 0.2678
H 1.8129 -2.9867 0.3395
H -1.0720 -1.0133 -1.3371
H 2.7530 0.2331 -2.5729
C -3.5362 -0.4716 -0.5429
C 0.4251 0.0979 1.4834
N 2.6799 1.1412 -0.1134
H 3.0546 -1.4643 -2.1953
O 1.2344 -0.6554 -0.6657
H 4.2931 -0.2586 -1.8101
H 3.3176 -3.5808 1.0698
H 2.7299 1.2703 0.8877
H -5.5061 -0.0463 -0.7079
C -1.0664 -0.8008 -0.2699

Structure: C#C[C@@]1(O[C@@](C)(N)SC)C[C@H](C(N)=O)[C@@H](C(=O)O)S1

35
C11H16N2O4S2
O -2.8433 3.1054 1.4891
H 0.1464 2.6282 1.9107
H 3.0139 2.9357 -0.0653
H -1.0378 3.8128 -0.9945
H -2.0778 0.7568 2.1398
H -1.5824 -3.3606 3.4198
C 0.2038 1.9399 1.0648
H -0.8365 -3.5600 -0.8613
C -1.1825 1.7221 0.4337
H -1.0353 1.5084 -0.6245
O -0.6450 -0.9839 -0.2349
H 3.0997 -2.3585 -1.6544
H -0.9676 -2.4426 -2.2306
H 0.4487 -3.5080 -2.0803
N -1.8056 3.9189 -0.3532
C 1.2053 2.5128 0.0890
H -2.6832 0.1566 0.5850
O 0.9439 2.9221 -1.0147
S 1.3854 -0.6763 -1.7519
O 2.4358 2.5649 0.6136
C -2.0369 2.9733 0.5878
H 1.7885 -1.7712 0.7852
C 0.4263 -1.8452 -0.7195
C -0.2766 -2.9093 -1.5350
C -1.0247 -1.6686 2.0167
S 0.7583 0.3313 1.7367
H -2.2641 4.8062 -0.2548
C -1.8032 0.5166 1.1147
C -0.7220 -0.5620 1.1034
H 3.3796 -1.1373 -2.9130
C 2.6346 -1.7767 -2.4450
N 1.2779 -2.4508 0.2407
H 0.7842 -3.0940 0.8436
H 2.2122 -2.4351 -3.1998
C -1.3200 -2.5721 2.7584

Structure: C#C[C@@]1(O[C@](C)(N)SC)C[C@@H](C(N)=O)[C@H](C(=O)O)S1